## Calculated heats of reaction (isolated molecules, 298.15 K, machine-learned potential, ±0.7 kcal/mol)

| reaction | type | ΔH (kcal/mol) |
| --- | --- | --- |
| FC(F)(F)c1ccncc1Cl + C = Cc1ccncc1Cl + FC(F)F | exchange of groups with methane | -0.9 |
| CN(CC(F)F)N=O + C = CCN(C)N=O + FCF | exchange of groups with methane | 7.0 |
| O=C(CS)Nc1cccc(Cc2ccccc2)c1 + ClCl = O=C(Nc1cccc(Cc2ccccc2)c1)C(S)Cl + Cl | chlorination of a saturated carbon | -24.8 |